**Vibrations, calculated (isolated molecules, harmonic)**

NCc1cc(CO)ccc1Cc1ccccc1, C15H17NO

Frequencies (harmonic, cm-1): 25, 36, 46, 48, 99, 123, 130, 199, 209, 233, 256, 285, 311, 347, 356, 410, 413, 444, 456, 478, 512, 583, 607, 627, 663, 711, 722, 741, 763, 809, 823, 852, 861, 892, 896, 917, 924, 944, 964, 976, 990, 1002, 1007, 1019, 1050, 1058, 1096, 1100, 1116, 1167, 1173, 1176, 1195, 1200, 1204, 1224, 1232, 1270, 1301, 1318, 1337, 1347, 1365, 1369, 1369, 1394, 1424, 1454, 1483, 1489, 1504, 1517, 1532, 1537, 1622, 1632, 1652, 1660, 1663, 3024, 3040, 3056, 3082, 3096, 3107, 3155, 3164, 3170, 3172, 3181, 3187, 3196, 3208, 3488, 3572, 3834
Zero-point energy: 181.1 kcal/mol
Entropy at 298.15 K (vibrations below 60 cm^-1 counted as 60): 526.5 J/(mol K)
Rotational constants (GHz): 0.949, 0.260, 0.251

NCc1ccc(-c2ccccc2)cc1F, C13H12FN

Frequencies (harmonic, cm-1): 52, 55, 74, 98, 144, 214, 238, 256, 290, 313, 339, 412, 426, 454, 487, 533, 560, 602, 625, 650, 709, 713, 742, 772, 775, 846, 860, 879, 894, 906, 931, 937, 974, 990, 1006, 1017, 1042, 1062, 1102, 1103, 1127, 1173, 1174, 1200, 1204, 1231, 1286, 1308, 1324, 1334, 1358, 1376, 1398, 1444, 1486, 1495, 1524, 1554, 1612, 1632, 1652, 1667, 1671, 3060, 3107, 3173, 3179, 3182, 3191, 3196, 3199, 3206, 3210, 3500, 3586
Zero-point energy: 137.4 kcal/mol
Entropy at 298.15 K (vibrations below 60 cm^-1 counted as 60): 468.0 J/(mol K)
Rotational constants (GHz): 1.816, 0.281, 0.255

NCc1ccc(C(=O)O)cc1C(F)(F)F, C9H8F3NO2

Frequencies (harmonic, cm-1): 49, 54, 81, 103, 130, 135, 192, 218, 273, 294, 308, 331, 358, 400, 439, 490, 514, 536, 579, 598, 630, 632, 678, 733, 760, 773, 795, 874, 875, 900, 916, 950, 1004, 1078, 1102, 1116, 1136, 1168, 1175, 1208, 1212, 1224, 1315, 1329, 1348, 1374, 1396, 1403, 1457, 1514, 1538, 1627, 1664, 1667, 1802, 3072, 3139, 3178, 3213, 3238, 3506, 3594, 3778
Zero-point energy: 104.6 kcal/mol
Entropy at 298.15 K (vibrations below 60 cm^-1 counted as 60): 483.0 J/(mol K)
Rotational constants (GHz): 0.953, 0.405, 0.308

Nc1ccc(C=O)c(O)c1, C7H7NO2

Frequencies (harmonic, cm-1): 106, 215, 233, 256, 329, 339, 368, 402, 458, 483, 491, 558, 638, 663, 734, 761, 808, 823, 828, 863, 960, 986, 1026, 1101, 1154, 1224, 1255, 1262, 1363, 1380, 1415, 1443, 1494, 1557, 1630, 1663, 1686, 1699, 2970, 3173, 3194, 3195, 3429, 3591, 3702
Zero-point energy: 82.8 kcal/mol
Entropy at 298.15 K (vibrations below 60 cm^-1 counted as 60): 371.4 J/(mol K)
Rotational constants (GHz): 3.136, 0.959, 0.735

Nc1ccc(S)cc1N, C6H8N2S

Frequencies (harmonic, cm-1): 64, 119, 211, 226, 235, 312, 330, 378, 443, 448, 464, 569, 579, 664, 718, 738, 785, 799, 831, 882, 929, 941, 957, 1089, 1112, 1135, 1174, 1270, 1308, 1316, 1364, 1461, 1545, 1625, 1637, 1665, 1672, 2684, 3173, 3180, 3208, 3521, 3525, 3629, 3635
Zero-point energy: 83.7 kcal/mol
Entropy at 298.15 K (vibrations below 60 cm^-1 counted as 60): 388.9 J/(mol K)
Rotational constants (GHz): 3.091, 0.877, 0.688

O=Cc1ccc(C=O)c([N+](=O)[O-])c1, C8H5NO4

Frequencies (harmonic, cm-1): 45, 74, 99, 114, 154, 188, 258, 285, 329, 355, 378, 418, 453, 529, 638, 653, 688, 728, 769, 809, 840, 870, 924, 938, 999, 1016, 1027, 1090, 1154, 1205, 1235, 1293, 1338, 1385, 1403, 1424, 1450, 1524, 1590, 1615, 1664, 1751, 1763, 2950, 3040, 3204, 3206, 3216
Zero-point energy: 75.9 kcal/mol
Entropy at 298.15 K (vibrations below 60 cm^-1 counted as 60): 438.5 J/(mol K)
Rotational constants (GHz): 1.241, 0.589, 0.405